# Effects of one substituent (calculated, gas phase, 298.15 K, machine-learned potential, ±2 kJ/mol)

## Addition of hydrogen cyanide to the carbonyl group with C#N

{"substituent": "amino", "molecule": "CN(C)CC(=O)c1cccc(N)c1", "product": "CN(C)CC(O)(C#N)c1cccc(N)c1", "reaction_enthalpy_kj_per_mol": -50.0}
{"substituent": "dimethylamino", "molecule": "CN(C)CC(=O)c1cccc(N(C)C)c1", "product": "CN(C)CC(O)(C#N)c1cccc(N(C)C)c1", "reaction_enthalpy_kj_per_mol": -49.4}
{"substituent": "mercapto", "molecule": "CN(C)CC(=O)c1cccc(S)c1", "product": "CN(C)CC(O)(C#N)c1cccc(S)c1", "reaction_enthalpy_kj_per_mol": -49.0}
{"substituent": "methyl", "molecule": "Cc1cccc(C(=O)CN(C)C)c1", "product": "Cc1cccc(C(O)(C#N)CN(C)C)c1", "reaction_enthalpy_kj_per_mol": -48.8}
{"substituent": "cyclopropyl", "molecule": "CN(C)CC(=O)c1cccc(C2CC2)c1", "product": "CN(C)CC(O)(C#N)c1cccc(C2CC2)c1", "reaction_enthalpy_kj_per_mol": -48.8}
{"substituent": "H", "molecule": "CN(C)CC(=O)c1ccccc1", "product": "CN(C)CC(O)(C#N)c1ccccc1", "reaction_enthalpy_kj_per_mol": -48.7}
{"substituent": "bromo", "molecule": "CN(C)CC(=O)c1cccc(Br)c1", "product": "CN(C)CC(O)(C#N)c1cccc(Br)c1", "reaction_enthalpy_kj_per_mol": -48.6}
{"substituent": "methylthio", "molecule": "CSc1cccc(C(=O)CN(C)C)c1", "product": "CSc1cccc(C(O)(C#N)CN(C)C)c1", "reaction_enthalpy_kj_per_mol": -48.6}
{"substituent": "hydroxy", "molecule": "CN(C)CC(=O)c1cccc(O)c1", "product": "CN(C)CC(O)(C#N)c1cccc(O)c1", "reaction_enthalpy_kj_per_mol": -48.6}
{"substituent": "ethyl", "molecule": "CCc1cccc(C(=O)CN(C)C)c1", "product": "CCc1cccc(C(O)(C#N)CN(C)C)c1", "reaction_enthalpy_kj_per_mol": -48.6}
{"substituent": "chloro", "molecule": "CN(C)CC(=O)c1cccc(Cl)c1", "product": "CN(C)CC(O)(C#N)c1cccc(Cl)c1", "reaction_enthalpy_kj_per_mol": -48.5}
{"substituent": "acetoxy", "molecule": "CC(=O)Oc1cccc(C(=O)CN(C)C)c1", "product": "CC(=O)Oc1cccc(C(O)(C#N)CN(C)C)c1", "reaction_enthalpy_kj_per_mol": -48.5}
{"substituent": "acetamido", "molecule": "CC(=O)Nc1cccc(C(=O)CN(C)C)c1", "product": "CC(=O)Nc1cccc(C(O)(C#N)CN(C)C)c1", "reaction_enthalpy_kj_per_mol": -48.4}
{"substituent": "vinyl", "molecule": "C=Cc1cccc(C(=O)CN(C)C)c1", "product": "C=Cc1cccc(C(O)(C#N)CN(C)C)c1", "reaction_enthalpy_kj_per_mol": -48.3}
{"substituent": "ethynyl", "molecule": "C#Cc1cccc(C(=O)CN(C)C)c1", "product": "C#Cc1cccc(C(O)(C#N)CN(C)C)c1", "reaction_enthalpy_kj_per_mol": -48.3}
{"substituent": "phenyl", "molecule": "CN(C)CC(=O)c1cccc(-c2ccccc2)c1", "product": "CN(C)CC(O)(C#N)c1cccc(-c2ccccc2)c1", "reaction_enthalpy_kj_per_mol": -48.1}
{"substituent": "fluoro", "molecule": "CN(C)CC(=O)c1cccc(F)c1", "product": "CN(C)CC(O)(C#N)c1cccc(F)c1", "reaction_enthalpy_kj_per_mol": -48.1}
{"substituent": "methylsulfonyl", "molecule": "CN(C)CC(=O)c1cccc(S(C)(=O)=O)c1", "product": "CN(C)CC(O)(C#N)c1cccc(S(C)(=O)=O)c1", "reaction_enthalpy_kj_per_mol": -48.0}
{"substituent": "carbamoyl", "molecule": "CN(C)CC(=O)c1cccc(C(N)=O)c1", "product": "CN(C)CC(O)(C#N)c1cccc(C(N)=O)c1", "reaction_enthalpy_kj_per_mol": -48.0}
{"substituent": "aminomethyl", "molecule": "CN(C)CC(=O)c1cccc(CN)c1", "product": "CN(C)CC(O)(C#N)c1cccc(CN)c1", "reaction_enthalpy_kj_per_mol": -47.9}
{"substituent": "isopropyl", "molecule": "CC(C)c1cccc(C(=O)CN(C)C)c1", "product": "CC(C)c1cccc(C(O)(C#N)CN(C)C)c1", "reaction_enthalpy_kj_per_mol": -47.8}
{"substituent": "tert-butyl", "molecule": "CN(C)CC(=O)c1cccc(C(C)(C)C)c1", "product": "CN(C)CC(O)(C#N)c1cccc(C(C)(C)C)c1", "reaction_enthalpy_kj_per_mol": -47.7}
{"substituent": "trifluoromethyl", "molecule": "CN(C)CC(=O)c1cccc(C(F)(F)F)c1", "product": "CN(C)CC(O)(C#N)c1cccc(C(F)(F)F)c1", "reaction_enthalpy_kj_per_mol": -47.6}
{"substituent": "hydroxymethyl", "molecule": "CN(C)CC(=O)c1cccc(CO)c1", "product": "CN(C)CC(O)(C#N)c1cccc(CO)c1", "reaction_enthalpy_kj_per_mol": -47.5}
{"substituent": "methoxycarbonyl", "molecule": "COC(=O)c1cccc(C(=O)CN(C)C)c1", "product": "COC(=O)c1cccc(C(O)(C#N)CN(C)C)c1", "reaction_enthalpy_kj_per_mol": -47.5}
{"substituent": "cyano", "molecule": "CN(C)CC(=O)c1cccc(C#N)c1", "product": "CN(C)CC(O)(C#N)c1cccc(C#N)c1", "reaction_enthalpy_kj_per_mol": -47.5}
{"substituent": "carboxy", "molecule": "CN(C)CC(=O)c1cccc(C(=O)O)c1", "product": "CN(C)CC(O)(C#N)c1cccc(C(=O)O)c1", "reaction_enthalpy_kj_per_mol": -46.9}
{"substituent": "nitro", "molecule": "CN(C)CC(=O)c1cccc([N+](=O)[O-])c1", "product": "CN(C)CC(O)(C#N)c1cccc([N+](=O)[O-])c1", "reaction_enthalpy_kj_per_mol": -46.6}
{"substituent": "methoxy", "molecule": "COc1cccc(C(=O)CN(C)C)c1", "product": "COc1cccc(C(O)(C#N)CN(C)C)c1", "reaction_enthalpy_kj_per_mol": -46.5}

## Deprotonation enthalpy

{"substituent": "nitro", "molecule": "N#Cc1cccc(NC[N+](=O)[O-])c1", "product": "N#Cc1cccc(N[CH-][N+](=O)[O-])c1", "deprotonation_enthalpy_kj_per_mol": 1423.3}
{"substituent": "formyl", "molecule": "N#Cc1cccc(NCC=O)c1", "product": "N#Cc1cccc(N[CH-]C=O)c1", "deprotonation_enthalpy_kj_per_mol": 1438.5}
{"substituent": "acetyl", "molecule": "CC(=O)CNc1cccc(C#N)c1", "product": "CC(=O)[CH-]Nc1cccc(C#N)c1", "deprotonation_enthalpy_kj_per_mol": 1450.8}
{"substituent": "carboxy", "molecule": "N#Cc1cccc(NCC(=O)O)c1", "product": "N#Cc1cccc(N[CH-]C(=O)O)c1", "deprotonation_enthalpy_kj_per_mol": 1465.1}
{"substituent": "methylsulfonyl", "molecule": "CS(=O)(=O)CNc1cccc(C#N)c1", "product": "CS(=O)(=O)[CH-]Nc1cccc(C#N)c1", "deprotonation_enthalpy_kj_per_mol": 1468.9}
{"substituent": "methoxycarbonyl", "molecule": "COC(=O)CNc1cccc(C#N)c1", "product": "COC(=O)[CH-]Nc1cccc(C#N)c1", "deprotonation_enthalpy_kj_per_mol": 1480.2}
{"substituent": "cyano", "molecule": "N#CCNc1cccc(C#N)c1", "product": "N#C[CH-]Nc1cccc(C#N)c1", "deprotonation_enthalpy_kj_per_mol": 1480.5}
{"substituent": "carbamoyl", "molecule": "N#Cc1cccc(NCC(N)=O)c1", "product": "N#Cc1cccc(N[CH-]C(N)=O)c1", "deprotonation_enthalpy_kj_per_mol": 1490.3}

{"substituent": "nitro", "molecule": "COCS(=O)(=O)NC[N+](=O)[O-]", "product": "COCS(=O)(=O)N[CH-][N+](=O)[O-]", "deprotonation_enthalpy_kj_per_mol": 1410.4}
{"substituent": "formyl", "molecule": "COCS(=O)(=O)NCC=O", "product": "COCS(=O)(=O)N[CH-]C=O", "deprotonation_enthalpy_kj_per_mol": 1426.3}
{"substituent": "acetyl", "molecule": "COCS(=O)(=O)NCC(C)=O", "product": "COCS(=O)(=O)N[CH-]C(C)=O", "deprotonation_enthalpy_kj_per_mol": 1448.8}
{"substituent": "carboxy", "molecule": "COCS(=O)(=O)NCC(=O)O", "product": "COCS(=O)(=O)N[CH-]C(=O)O", "deprotonation_enthalpy_kj_per_mol": 1449.0}
{"substituent": "cyano", "molecule": "COCS(=O)(=O)NCC#N", "product": "COCS(=O)(=O)N[CH-]C#N", "deprotonation_enthalpy_kj_per_mol": 1468.9}
{"substituent": "methoxycarbonyl", "molecule": "COCS(=O)(=O)NCC(=O)OC", "product": "COCS(=O)(=O)N[CH-]C(=O)OC", "deprotonation_enthalpy_kj_per_mol": 1471.5}
{"substituent": "methylsulfonyl", "molecule": "COCS(=O)(=O)NCS(C)(=O)=O", "product": "COCS(=O)(=O)N[CH-]S(C)(=O)=O", "deprotonation_enthalpy_kj_per_mol": 1474.5}
{"substituent": "carbamoyl", "molecule": "COCS(=O)(=O)NCC(N)=O", "product": "COCS(=O)(=O)N[CH-]C(N)=O", "deprotonation_enthalpy_kj_per_mol": 1483.2}